Enthalpies of isomers of C15H18F2N2OS, calculated (gas phase, 298.15 K, ±0.013 eV):

isomer: ΔH relative to the lowest isomer listed (eV)
O=C(c1ccccc1)[C@]12CCN(C(F)F)CC[C@H]1SCN2: 0.000
O=C(c1ccccc1)[C@]12CCN(C(F)F)CC[C@@H]1SCN2: 0.085